Relaxed molecules, calculated positions (pm). Atoms in the order of the SMILES, hydrogens last

# C[Si](C)(C)C/N=C\S(C)(=O)=O

Double bonds: N6=C7, S8=O10, S8=O11

N6=C7 Z: C5 and S8 on the same side

{"atoms": ["C", "Si", "C", "C", "C", "N", "C", "S", "C", "O", "O", "H", "H", "H", "H", "H", "H", "H", "H", "H", "H", "H", "H", "H", "H", "H"],
 "positions": [[94.1, 199.9, -184.5], [-48.3, 122.4, -92.4], [-206.8, 137.9, -189.2], [-67.4, 196.4, 77.1], [-6.7, -63.2, -77.5], [-101.5, -126.4, 10.6], [-74.6, -164.6, 128.0], [84.2, -158.5, 213.4], [175.4, -290.6, 139.4], [151.6, -35.6, 182.3], [56.6, -194.2, 349.4], [74.7, 305.5, -204.1], [186.2, 193.2, -126.3], [111.0, 150.9, -280.5], [-237.3, 242.3, -197.7], [-287.3, 83.3, -139.9], [-196.0, 97.9, -290.1], [-84.4, 303.9, 69.8], [21.8, 179.4, 137.4], [-152.4, 152.7, 129.6], [-21.5, -105.4, -177.2], [98.1, -73.9, -48.5], [-151.7, -207.7, 191.5], [123.2, -384.1, 157.6], [186.7, -271.2, 33.1], [272.4, -290.7, 188.7]]}

# C=C(C)/C=N/Cc1ccncc1

Double bonds: C1=C2, C4=N5
Aromatic bonds: C7:C8, C7:C12, C8:C9, C9:N10, N10:C11, C11:C12

C4=N5 E: C2 and C6 on opposite sides

{"atoms": ["C", "C", "C", "C", "N", "C", "C", "C", "C", "N", "C", "C", "H", "H", "H", "H", "H", "H", "H", "H", "H", "H", "H", "H"],
 "positions": [[347.6, -119.3, 164.2], [258.8, -26.8, 125.6], [244.5, 106.9, 191.1], [170.2, -57.7, 13.1], [85.3, 26.5, -30.5], [3.0, -15.6, -142.2], [-143.6, 2.8, -112.5], [-238.2, -85.7, -162.9], [-372.8, -63.5, -136.2], [-418.2, 38.8, -63.7], [-326.4, 122.9, -15.3], [-189.8, 109.7, -36.3], [415.3, -101.5, 246.6], [354.0, -214.7, 113.7], [314.8, 117.1, 273.5], [261.5, 186.7, 119.0], [143.1, 120.0, 228.7], [180.9, -157.3, -31.5], [21.8, -119.7, -171.1], [28.9, 47.6, -227.6], [-208.1, -171.3, -221.7], [-447.7, -131.6, -174.5], [-364.3, 205.3, 43.9], [-120.2, 180.3, 6.4]]}